**Bond dissociation enthalpies, calculated (isolated molecules, 298.15 K, some bonds left out, ±2 kJ/mol)**

**Fc1nn[nH]c1S**

{"bond": "C-F", "radicals_formed": "[F] + Sc1[c]nn[nH]1", "bond_dissociation_enthalpy_kj_per_mol": 541}
{"bond": "C-S", "radicals_formed": "Fc1[c][nH]nn1 + [SH]", "bond_dissociation_enthalpy_kj_per_mol": 404}
{"bond": "N-H", "radicals_formed": "FC1=C(S)[N]N=N1 + [H]", "bond_dissociation_enthalpy_kj_per_mol": 400}
{"bond": "S-H", "radicals_formed": "Fc1nn[nH]c1[S] + [H]", "bond_dissociation_enthalpy_kj_per_mol": 317}

**C#CCC(CCC)N=O**

{"bond": "C-H", "radicals_formed": "[C]#CCC(CCC)N=O + [H]", "bond_dissociation_enthalpy_kj_per_mol": 558}
{"bond": "C-C", "radicals_formed": "[C]#C + [CH2]C(CCC)N=O", "bond_dissociation_enthalpy_kj_per_mol": 513}
{"bond": "C-H", "radicals_formed": "C#CCC(CC[CH2])N=O + [H]", "bond_dissociation_enthalpy_kj_per_mol": 425}
{"bond": "C-H", "radicals_formed": "C#CCC(C[CH]C)N=O + [H]", "bond_dissociation_enthalpy_kj_per_mol": 414}
{"bond": "C-C", "radicals_formed": "C#CCC(C[CH2])N=O + [CH3]", "bond_dissociation_enthalpy_kj_per_mol": 375}
{"bond": "C-H", "radicals_formed": "C#C[CH]C(CCC)N=O + [H]", "bond_dissociation_enthalpy_kj_per_mol": 373}
{"bond": "C-C", "radicals_formed": "C#CCC([CH2])N=O + [CH2]C", "bond_dissociation_enthalpy_kj_per_mol": 366}
{"bond": "C-H", "radicals_formed": "C#CC[C](CCC)N=O + [H]", "bond_dissociation_enthalpy_kj_per_mol": 286}
{"bond": "C-C", "radicals_formed": "C#CC[CH]N=O + [CH2]CC", "bond_dissociation_enthalpy_kj_per_mol": 253}
{"bond": "C-C", "radicals_formed": "C#C[CH2] + CCC[CH]N=O", "bond_dissociation_enthalpy_kj_per_mol": 201}
{"bond": "C-N", "radicals_formed": "C#CC[CH]CCC + [N]=O", "bond_dissociation_enthalpy_kj_per_mol": 171}

**CS(=O)(=O)OC1CC(C=O)CO1**

{"bond": "C-H", "radicals_formed": "[CH2]S(=O)(=O)OC1CC(C=O)CO1 + [H]", "bond_dissociation_enthalpy_kj_per_mol": 440}
{"bond": "C-H", "radicals_formed": "CS(=O)(=O)O[C]1CC(C=O)CO1 + [H]", "bond_dissociation_enthalpy_kj_per_mol": 430}
{"bond": "C-H", "radicals_formed": "CS(=O)(=O)OC1[CH]C(C=O)CO1 + [H]", "bond_dissociation_enthalpy_kj_per_mol": 425}
{"bond": "C-H", "radicals_formed": "CS(=O)(=O)OC1CC(C=O)[CH]O1 + [H]", "bond_dissociation_enthalpy_kj_per_mol": 405}
{"bond": "C-O", "radicals_formed": "CS([O])(=O)=O + O=CC1C[CH]OC1", "bond_dissociation_enthalpy_kj_per_mol": 388}
{"bond": "C-H", "radicals_formed": "CS(=O)(=O)OC1CC([C]=O)CO1 + [H]", "bond_dissociation_enthalpy_kj_per_mol": 380}
{"bond": "C-H", "radicals_formed": "CS(=O)(=O)OC1C[C](C=O)CO1 + [H]", "bond_dissociation_enthalpy_kj_per_mol": 374}
{"bond": "O-S", "radicals_formed": "C[S](=O)=O + [O]C1CC(C=O)CO1", "bond_dissociation_enthalpy_kj_per_mol": 343}
{"bond": "C-C", "radicals_formed": "CS(=O)(=O)OC1C[CH]CO1 + [CH]=O", "bond_dissociation_enthalpy_kj_per_mol": 342}
{"bond": "C-S", "radicals_formed": "[CH3] + O=CC1COC(O[S](=O)=O)C1", "bond_dissociation_enthalpy_kj_per_mol": 336}

**O=CC(=O)O**

{"bond": "C-O", "radicals_formed": "O=[C]C=O + [OH]", "bond_dissociation_enthalpy_kj_per_mol": 444}
{"bond": "C-H", "radicals_formed": "O=[C]C(=O)O + [H]", "bond_dissociation_enthalpy_kj_per_mol": 382}
{"bond": "C-C", "radicals_formed": "[CH]=O + O=[C]O", "bond_dissociation_enthalpy_kj_per_mol": 329}

**CSc1csc(S)n1**

{"bond": "C-H", "radicals_formed": "CSc1[c]sc(S)n1 + [H]", "bond_dissociation_enthalpy_kj_per_mol": 490}
{"bond": "C-H", "radicals_formed": "[CH2]Sc1csc(S)n1 + [H]", "bond_dissociation_enthalpy_kj_per_mol": 397}
{"bond": "C-S", "radicals_formed": "C[S] + Sc1n[c]cs1", "bond_dissociation_enthalpy_kj_per_mol": 370}
{"bond": "C-S", "radicals_formed": "CSc1cs[c]n1 + [SH]", "bond_dissociation_enthalpy_kj_per_mol": 362}
{"bond": "S-H", "radicals_formed": "CSc1csc([S])n1 + [H]", "bond_dissociation_enthalpy_kj_per_mol": 320}
{"bond": "C-S", "radicals_formed": "[CH3] + [S]c1csc(S)n1", "bond_dissociation_enthalpy_kj_per_mol": 279}

**Nc1cc2cccc(O)c2[nH]1**

{"bond": "C-H", "radicals_formed": "Nc1[c]c2cccc(O)c2[nH]1 + [H]", "bond_dissociation_enthalpy_kj_per_mol": 503}
{"bond": "C-H", "radicals_formed": "Nc1cc2[c]ccc(O)c2[nH]1 + [H]", "bond_dissociation_enthalpy_kj_per_mol": 477}
{"bond": "C-H", "radicals_formed": "Nc1cc2cc[c]c(O)c2[nH]1 + [H]", "bond_dissociation_enthalpy_kj_per_mol": 476}
{"bond": "C-H", "radicals_formed": "Nc1cc2c[c]cc(O)c2[nH]1 + [H]", "bond_dissociation_enthalpy_kj_per_mol": 472}
{"bond": "C-O", "radicals_formed": "Nc1cc2ccc[c]c2[nH]1 + [OH]", "bond_dissociation_enthalpy_kj_per_mol": 468}
{"bond": "C-N", "radicals_formed": "[NH2] + Oc1cccc2c[c][nH]c12", "bond_dissociation_enthalpy_kj_per_mol": 459}
{"bond": "N-H", "radicals_formed": "[NH]c1cc2cccc(O)c2[nH]1 + [H]", "bond_dissociation_enthalpy_kj_per_mol": 336}
{"bond": "N-H", "radicals_formed": "NC1=Cc2cccc(O)c2[N]1 + [H]", "bond_dissociation_enthalpy_kj_per_mol": 335}
{"bond": "O-H", "radicals_formed": "Nc1cc2cccc([O])c2[nH]1 + [H]", "bond_dissociation_enthalpy_kj_per_mol": 335}